**Tautomers (calculated, gas phase, 298.15 K, ±0.7 kcal/mol)**

tautomer A	tautomer B	ΔH (A to B) (kcal/mol)	ΔG (A to B) (kcal/mol)
C=C(O)Oc1cc2ccc(C#N)cc2o1	CC(=O)Oc1cc2ccc(C#N)cc2o1	-26.2	-26.5
C=C(O)Oc1cc2ccc(C(=O)O)cc2o1	CC(=O)Oc1cc2ccc(C(=O)O)cc2o1	-26.1	-26.4
C=C(O)Oc1cc2ccc(C(C)(C)C)cc2o1	CC(=O)Oc1cc2ccc(C(C)(C)C)cc2o1	-26.2	-26.4
C=C(O)Oc1cc2ccc(C(=C)O)cc2o1	CC(=O)Oc1cc2ccc(C(C)=O)cc2o1	-39.0	-39.6
C=C(O)Oc1cc2ccc(C(C)=O)cc2o1	CC(=O)Oc1cc2ccc(C(C)=O)cc2o1	-26.1	-26.4
C=C(O)c1ccc2cc(OC(C)=O)oc2c1	CC(=O)Oc1cc2ccc(C(C)=O)cc2o1	-12.8	-13.2
C=C(O)Oc1cc2ccc(C(C)C)cc2o1	CC(=O)Oc1cc2ccc(C(C)C)cc2o1	-26.1	-26.3
C=C(O)Oc1cc2ccc(C(F)(F)F)cc2o1	CC(=O)Oc1cc2ccc(C(F)(F)F)cc2o1	-26.2	-26.5
CC(=O)Oc1cc2ccc(C(=N)O)cc2o1	CC(=O)Oc1cc2ccc(C(N)=O)cc2o1	-11.4	-11.6
C=C(O)Oc1cc2ccc(C(=N)O)cc2o1	CC(=O)Oc1cc2ccc(C(N)=O)cc2o1	-37.5	-38.1
C=C(O)Oc1cc2ccc(C(N)=O)cc2o1	CC(=O)Oc1cc2ccc(C(N)=O)cc2o1	-26.2	-26.5
C=C(O)Oc1cc2ccc(CN)cc2o1	CC(=O)Oc1cc2ccc(CN)cc2o1	-26.2	-26.6
C=C(O)Oc1cc2ccc(Cl)cc2o1	CC(=O)Oc1cc2ccc(Cl)cc2o1	-26.2	-26.6
C=C(O)Oc1cc2ccc(N(C)C)cc2o1	CC(=O)Oc1cc2ccc(N(C)C)cc2o1	-26.2	-26.4
C=C(O)Oc1cc2ccc(N)cc2o1	CC(=O)Oc1cc2ccc(N)cc2o1	-26.3	-26.5
C=C(O)Oc1cc2c(o1)CC(=O)C=C2	CC(=O)Oc1cc2ccc(O)cc2o1	-41.3	-40.9
C=C(O)Oc1cc2ccc(O)cc2o1	CC(=O)Oc1cc2ccc(O)cc2o1	-25.9	-26.3
CC(=O)Oc1cc2c(o1)CC(=O)C=C2	CC(=O)Oc1cc2ccc(O)cc2o1	-14.5	-13.8